Geometry, calculated (isolated molecules, Å, at the energy minimum)

**COC(=O)[C@@]12CCC[C@@H]1N[C@@H]1[C@@H](Cl)CS[C@@H]12, C11H16ClNO2S**

Rotational constants (GHz): 0.624, 0.352, 0.296

32
C11H16ClNO2S
H -3.5180 -0.4873 0.0452
O 0.9776 -0.5941 -2.6144
H -1.8012 1.5458 -0.2949
C -0.2245 0.0391 -0.5960
H -2.2691 -0.2836 1.2808
H 1.8664 -1.0004 3.2312
H -2.0588 0.4647 -1.6610
C -2.4442 -0.4966 0.2260
C 0.4316 0.2472 -1.9453
C 1.6397 -0.1249 2.6263
C -1.7749 -1.8144 -0.1552
H -2.1059 -2.1282 -1.1478
H 1.4267 1.3515 0.0121
H -1.9722 -2.6276 0.5420
C 0.9503 1.8368 -3.5775
C -0.2910 -1.4610 -0.2041
S -0.1267 1.6829 1.7792
H 0.7755 2.8942 -3.7380
H 0.6874 -2.4289 1.3272
C 1.3589 -0.4936 1.1799
C 0.4099 0.6044 3.1331
H 2.2820 -0.7772 0.6609
H 2.0156 1.6239 -3.5413
H 0.6234 1.2107 4.0088
O 0.3402 1.5340 -2.3178
H 0.4961 1.2459 -4.3683
C 0.6952 0.6967 0.4784
Cl 3.0891 0.9218 2.6976
C -1.6943 0.5180 -0.6327
H -0.3629 -0.1271 3.3599
N 0.3162 -1.5084 1.1321
H 0.2620 -2.0642 -0.9264

**CC(=O)N[C@@H]1CCC[C@@H](O)N1, C7H14N2O2**

Rotational constants (GHz): 2.293, 0.658, 0.614

25
C7H14N2O2
H 1.5921 0.4512 -0.3573
C -0.7344 -1.5175 -1.6592
C 0.6056 -0.0009 -0.2441
C -0.7596 -2.3131 -2.9406
H -0.3900 -1.2302 1.2010
C -0.3042 2.0229 0.7584
O 0.8780 2.7917 0.6347
O -1.7194 -1.4262 -0.9416
H -1.3909 -1.7885 -3.6553
H 0.2269 -2.4581 -3.3752
C 0.7778 0.2834 2.2190
C -0.2768 1.3795 2.1368
N -0.3746 1.0813 -0.3477
H 1.7706 0.7305 2.1349
H -1.2973 0.6584 -0.3771
H -1.2147 -3.2788 -2.7388
H 1.1551 -0.9125 -2.0729
H 0.7287 -0.2133 3.1878
H 0.9069 3.0925 -0.2775
H -1.1844 2.6663 0.6704
N 0.4426 -0.9077 -1.3673
H 1.3545 -1.4895 1.1084
C 0.5728 -0.7284 1.0957
H -1.2647 0.9524 2.3249
H -0.1008 2.1543 2.8828

**CC=C=CC[S@@](C)=O, C6H10OS**

Rotational constants (GHz): 3.515, 0.828, 0.748

18
C6H10OS
O -2.7829 -1.8541 0.2366
H 2.4134 -0.3029 0.4579
H -1.4894 0.1372 1.6563
C -0.5662 -1.8082 -1.1887
C -1.8037 0.5054 -0.4955
S -2.2399 -1.1974 -0.9770
H 3.2889 0.7632 1.5607
C 2.6531 0.7350 0.6760
C 0.1940 1.0478 0.8444
H -0.0206 -1.6801 -0.2564
C -1.0178 0.5552 0.7752
H -1.2724 0.9597 -1.3315
H -2.7722 0.9932 -0.3807
H 1.5206 2.5961 1.1203
H 3.2304 1.1409 -0.1545
H -0.0849 -1.2694 -2.0037
H -0.6550 -2.8625 -1.4368
C 1.4045 1.5410 0.8972

**CCN(C=O)CC(=O)OC, C6H11NO3**

Rotational constants (GHz): 1.971, 0.836, 0.682

21
C6H11NO3
H -0.1081 -1.8698 -0.3523
C -0.4917 -1.7406 0.6612
C 0.2586 0.9362 -0.9520
C 0.2646 0.6307 0.5341
O -2.3000 1.3150 1.1542
H 0.1710 2.6153 -2.9496
O -0.3949 0.3550 -1.7766
H 0.6237 -3.3947 1.4697
H -1.4536 -2.2506 0.7018
C 1.1558 2.3124 -2.6055
H 1.5047 1.4776 -3.2076
H 1.8529 3.1402 -2.6552
H 1.4307 -1.8446 1.6594
C 0.4606 -2.3393 1.6829
O 1.1003 1.9399 -1.2225
H 0.0858 1.5578 1.0736
H 0.0554 -2.2453 2.6886
H -2.7254 -0.6679 1.2854
C -1.9987 0.1393 1.1157
N -0.7444 -0.3284 0.8878
H 1.2526 0.2618 0.8070